## Conformers, computed (isolated molecules, atoms numbered as in the SMILES, hydrogens last, ±0.1 kcal/mol)

### N#CC/C=C\C=N/Br

conformer	shape	relative energy (kcal/mol)
1	C2-C3-C4-C5 127°; C4-C5-C6-N7 177°	0.00
2	C2-C3-C4-C5 -132°; C4-C5-C6-N7 -64°	1.83

### N#CC/C=C\C=N\Br

conformer	shape	relative energy (kcal/mol)
1	C2-C3-C4-C5 -126°; C4-C5-C6-N7 -179°	0.00
2	C2-C3-C4-C5 -161°; C4-C5-C6-N7 -15°	0.22
3	C2-C3-C4-C5 -111°; C4-C5-C6-N7 20°	1.32

### c1cc2c(c(N[C@H]3CCCCO3)c1)CCC2

conformer	shape	relative energy (kcal/mol)
1	C4-C5-N6-C7 168°; C5-N6-C7-C8 174°; N6 on C7 equatorial	0.00
2	C4-C5-N6-C7 169°; C5-N6-C7-C8 175°; N6 on C7 equatorial	0.04
3	C4-C5-N6-C7 160°; C5-N6-C7-C8 97°; N6 on C7 equatorial	2.38
4	C4-C5-N6-C7 -158°; C5-N6-C7-C8 65°; N6 on C7 equatorial	2.70
5	C4-C5-N6-C7 -98°; C5-N6-C7-C8 -61°; N6 on C7 equatorial	3.23